## Vibrations, calculated (gas phase, harmonic)

### CSCC[C@@H](Br)OC(F)(F)F, C5H8BrF3OS

Harmonic vibrations (cm^-1): 28, 36, 45, 66, 105, 150, 166, 182, 238, 250, 306, 395, 431, 443, 472, 602, 630, 673, 687, 727, 749, 823, 869, 950, 976, 985, 1025, 1084, 1127, 1187, 1203, 1215, 1260, 1279, 1310, 1327, 1360, 1379, 1428, 1466, 1474, 1485, 1492, 3043, 3057, 3063, 3111, 3122, 3130, 3137, 3147
Zero-point energy: 84.2 kcal/mol
Entropy at 298.15 K (vibrations below 60 cm^-1 counted as 60): 480.3 J/(mol K)
Rotational constants (GHz): 0.715, 0.498, 0.332

### CSCNC(=O)NCCN, C5H13N3OS

Harmonic vibrations (cm^-1): 36, 58, 79, 109, 136, 153, 181, 197, 240, 289, 326, 336, 418, 479, 530, 596, 643, 703, 732, 759, 784, 834, 888, 894, 908, 970, 976, 1046, 1073, 1107, 1145, 1183, 1198, 1277, 1288, 1321, 1350, 1364, 1369, 1414, 1428, 1454, 1463, 1472, 1483, 1496, 1506, 1594, 1656, 1754, 3012, 3049, 3051, 3079, 3087, 3104, 3141, 3148, 3153, 3468, 3508, 3596, 3631
Zero-point energy: 124.0 kcal/mol
Entropy at 298.15 K (vibrations below 60 cm^-1 counted as 60): 456.7 J/(mol K)
Rotational constants (GHz): 1.666, 0.694, 0.581

### NC(=O)CSCCCO, C5H11NO2S

Harmonic vibrations (cm^-1): 25, 60, 118, 144, 169, 215, 238, 300, 386, 397, 429, 498, 530, 561, 605, 656, 688, 767, 805, 879, 891, 902, 959, 1046, 1084, 1100, 1121, 1169, 1198, 1206, 1258, 1302, 1331, 1394, 1402, 1408, 1444, 1470, 1471, 1475, 1522, 1635, 1751, 3015, 3031, 3060, 3079, 3082, 3089, 3112, 3151, 3594, 3689, 3725
Zero-point energy: 105.3 kcal/mol
Entropy at 298.15 K (vibrations below 60 cm^-1 counted as 60): 420.3 J/(mol K)
Rotational constants (GHz): 1.784, 1.089, 0.793